## Reaction enthalpies from bond strengths, computed (gas phase, 298.15 K, bond dissociation enthalpies in kJ/mol, ±2 kJ/mol)

CSC(=O)Cc1cccs1 + S → CSC(=O)CS + c1ccsc1: ΔH 27.2 kJ/mol
  broken: C-C in CSC(=O)Cc1cccs1 425.7, S-H in S 380.5
  formed: C-S in CSC(=O)CS 285.8, C-H in c1ccsc1 493.2

CSCSC(C)=O + Cl → CC(=O)Cl + CSCS: ΔH 29.7 kJ/mol
  broken: C-S in CSCSC(C)=O 313.1, Cl-H in Cl 431.1
  formed: C-Cl in CC(=O)Cl 352.4, S-H in CSCS 362.1